## Conformers of C=C(C#N)/C=C\c1ccccc1, calculated (gas phase, atoms numbered as in the SMILES, hydrogens last, from a machine-learned potential, ±0.1 kcal/mol)

| conformer | shape | energy above the lowest (kcal/mol) |
| --- | --- | --- |
| 1 | C1-C2-C5-C6 -162°; C5-C6-C7-C8 -140° | 0.00 |
| 2 | C1-C2-C5-C6 42°; C5-C6-C7-C8 -135° | 0.77 |